## Reaction thermochemistry (computed, isolated molecules, 298.15 K, machine-learned potential, ±3 kJ/mol)

reaction                                                                                                            reaction enthalpy (kJ/mol)  ΔG (kJ/mol)  log10 K
CC(CCCc1ccccc1)C(N)=O + nitric acid, O[N+](=O)[O-] -> CC(CCCc1cccc([N+](=O)[O-])c1)C(N)=O + water, O                -133                        -125         22.0
CC(CCCc1ccccc1)C1CC1 + nitric acid, O[N+](=O)[O-] -> CC(CCCc1ccc([N+](=O)[O-])cc1)C1CC1 + water, O                  -131                        -124         21.7
CC(CCCc1ccccc1)Cc1ccccc1 + chlorine, ClCl -> CC(CCC(Cl)c1ccccc1)Cc1ccccc1 + hydrogen chloride, Cl                   -122                        -121         21.2
CC(CCCc1ccccc1)N(C)C + chlorine, ClCl -> CC(CCCc1ccc(Cl)cc1)N(C)C + hydrogen chloride, Cl                           -124                        -121         21.2
CC(CCCc1ccccc1)O[N+](=O)[O-] + nitric acid, O[N+](=O)[O-] -> CC(CCCc1cccc([N+](=O)[O-])c1)O[N+](=O)[O-] + water, O  -127                        -120         21.1
CC(CCCl)C(=O)O -> C=CC(C)C(=O)O + hydrogen chloride, Cl                                                             69                          24           -4.3
CC(CCCl)C(C)(C)C + methane, C -> ethane, CC + CC(C)C(C)CCCl                                                         15                          9            -1.5
CC(CCCl)C1CC1 + methane, C -> CCC(C)C1CC1 + chloromethane, CCl                                                      24                          17           -2.9
CC(CCCl)N(C)C + water, O -> CC(CCO)N(C)C + hydrogen chloride, Cl                                                    16                          21           -3.8
CC(CCCl)P(=O)(O)O + methane, C -> CC(C)P(=O)(O)O + chloroethane, CCCl                                               9                           -3           0.5
CC(CCCl)[N+](=O)[O-] + chlorine, ClCl -> O=[N+]([O-])C(CCl)CCCl + hydrogen chloride, Cl                             -106                        -104         18.2
CC(CCF)C(=O)O -> CCCCF + carbon dioxide, O=C=O                                                                      -22                         -67          11.8